# Conformers (computed, isolated molecules, atoms numbered as in the SMILES, hydrogens last, ±0.4 kJ/mol)

## C=CCC(=O)O/N=C\O

conformer	shape	ΔE (kJ/mol)
1	C1-C2-C3-C4 -128°; C2-C3-C4-O5 -2°; C3-C4-O6-N7 1°; C4-O6-N7-C8 -179°; N7-C8-O9-H16 0°	0.00
2	C1-C2-C3-C4 -111°; C2-C3-C4-O5 105°; C3-C4-O6-N7 -3°; C4-O6-N7-C8 -178°; N7-C8-O9-H16 0°	1.70
3	C1-C2-C3-C4 119°; C2-C3-C4-O5 92°; C3-C4-O6-N7 -3°; C4-O6-N7-C8 175°; N7-C8-O9-H16 0°	3.75
4	C1-C2-C3-C4 127°; C2-C3-C4-O5 14°; C3-C4-O6-N7 -178°; C4-O6-N7-C8 179°; N7-C8-O9-H16 0°	4.44
5	C1-C2-C3-C4 121°; C2-C3-C4-O5 84°; C3-C4-O6-N7 180°; C4-O6-N7-C8 -169°; N7-C8-O9-H16 1°	5.36

## C=CCC(=O)O/N=C\S

conformer	shape	ΔE (kJ/mol)
1	C1-C2-C3-C4 128°; C2-C3-C4-O5 4°; C3-C4-O6-N7 -1°; C4-O6-N7-C8 179°; N7-C8-S9-H16 0°	0.00
2	C1-C2-C3-C4 111°; C2-C3-C4-O5 -105°; C3-C4-O6-N7 3°; C4-O6-N7-C8 178°; N7-C8-S9-H16 0°	1.67
3	C1-C2-C3-C4 129°; C2-C3-C4-O5 14°; C3-C4-O6-N7 -178°; C4-O6-N7-C8 180°; N7-C8-S9-H16 0°	3.18
4	C1-C2-C3-C4 119°; C2-C3-C4-O5 94°; C3-C4-O6-N7 -3°; C4-O6-N7-C8 177°; N7-C8-S9-H16 0°	3.56

## C=CCC(=O)O/N=C/c1ccc(N)cc1

conformer	shape	ΔE (kJ/mol)
1	C1-C2-C3-C4 -129°; C2-C3-C4-O5 -13°; C3-C4-O6-N7 178°; C4-O6-N7-C8 -179°; N7-C8-C9-C10 -180°	0.00
2	C1-C2-C3-C4 -130°; C2-C3-C4-O5 -35°; C3-C4-O6-N7 176°; C4-O6-N7-C8 175°; N7-C8-C9-C10 0°	0.07
3	C1-C2-C3-C4 128°; C2-C3-C4-O5 2°; C3-C4-O6-N7 -1°; C4-O6-N7-C8 179°; N7-C8-C9-C10 -180°	0.20
4	C1-C2-C3-C4 124°; C2-C3-C4-O5 63°; C3-C4-O6-N7 179°; C4-O6-N7-C8 -176°; N7-C8-C9-C10 180°	0.84
5	C1-C2-C3-C4 112°; C2-C3-C4-O5 -105°; C3-C4-O6-N7 3°; C4-O6-N7-C8 179°; N7-C8-C9-C10 -2°	1.29

## C=CCC(=O)O/N=C/c1ccccc1

conformer	shape	ΔE (kJ/mol)
1	C1-C2-C3-C4 130°; C2-C3-C4-O5 32°; C3-C4-O6-N7 -176°; C4-O6-N7-C8 -177°; N7-C8-C9-C10 1°	0.00
2	C1-C2-C3-C4 -129°; C2-C3-C4-O5 -6°; C3-C4-O6-N7 -180°; C4-O6-N7-C8 -176°; N7-C8-C9-C10 -177°	0.19
3	C1-C2-C3-C4 128°; C2-C3-C4-O5 45°; C3-C4-O6-N7 -177°; C4-O6-N7-C8 -172°; N7-C8-C9-C10 -178°	0.49
4	C1-C2-C3-C4 125°; C2-C3-C4-O5 2°; C3-C4-O6-N7 -1°; C4-O6-N7-C8 180°; N7-C8-C9-C10 -180°	0.70
5	C1-C2-C3-C4 124°; C2-C3-C4-O5 67°; C3-C4-O6-N7 -179°; C4-O6-N7-C8 -171°; N7-C8-C9-C10 3°	1.09

## C=CC/C=N/OC(=O)CC(=O)OC

conformer	shape	ΔE (kJ/mol)
1	C1-C2-C3-C4 114°; C2-C3-C4-N5 -113°; C4-N5-O6-C7 -169°; N5-O6-C7-O8 -179°; O6-C7-C9-C10 59°	0.00
2	C1-C2-C3-C4 116°; C2-C3-C4-N5 117°; C4-N5-O6-C7 -174°; N5-O6-C7-O8 -179°; O6-C7-C9-C10 65°	0.67
3	C1-C2-C3-C4 -12°; C2-C3-C4-N5 118°; C4-N5-O6-C7 -178°; N5-O6-C7-O8 179°; O6-C7-C9-C10 63°	1.07
4	C1-C2-C3-C4 -121°; C2-C3-C4-N5 116°; C4-N5-O6-C7 170°; N5-O6-C7-O8 177°; O6-C7-C9-C10 -62°	2.35
5	C1-C2-C3-C4 -119°; C2-C3-C4-N5 123°; C4-N5-O6-C7 -176°; N5-O6-C7-O8 -179°; O6-C7-C9-C10 65°	2.58

## C=CC/C=N\OC(=O)CC(=O)OC

conformer	shape	ΔE (kJ/mol)
1	C1-C2-C3-C4 -12°; C2-C3-C4-N5 86°; C4-N5-O6-C7 -174°; N5-O6-C7-O8 1°; O6-C7-C9-C10 -39°	0.00
2	C1-C2-C3-C4 11°; C2-C3-C4-N5 -94°; C4-N5-O6-C7 -177°; N5-O6-C7-O8 180°; O6-C7-C9-C10 63°	0.09
3	C1-C2-C3-C4 -118°; C2-C3-C4-N5 92°; C4-N5-O6-C7 173°; N5-O6-C7-O8 -4°; O6-C7-C9-C10 -44°	0.48
4	C1-C2-C3-C4 109°; C2-C3-C4-N5 -88°; C4-N5-O6-C7 -179°; N5-O6-C7-O8 179°; O6-C7-C9-C10 63°	0.51
5	C1-C2-C3-C4 116°; C2-C3-C4-N5 81°; C4-N5-O6-C7 178°; N5-O6-C7-O8 180°; O6-C7-C9-C10 -179°	0.65